Calculated bond strengths (gas phase, 298.15 K, from a machine-learned potential, ±0.02 eV)

ClCOCCc1ccccc1:

| bond | radicals formed | bond dissociation enthalpy (eV) |
| --- | --- | --- |
| C-Cl | [Cl] + [CH2]OCCc1ccccc1 | 3.621 |
| C-O | [CH2]Cl + [O]CCc1ccccc1 | 3.752 |
| C-O | [O]CCl + [CH2]Cc1ccccc1 | 3.770 |
| C-C | [CH2]OCCl + [CH2]c1ccccc1 | 3.331 |
| C-C | [CH2]COCCl + [c]1ccccc1 | 4.494 |
| C-H | Cl[CH]OCCc1ccccc1 + [H] | 4.182 |
| C-H | ClCO[CH]Cc1ccccc1 + [H] | 4.214 |
| C-H | ClCOC[CH]c1ccccc1 + [H] | 3.859 |
| C-H | ClCOCCc1[c]cccc1 + [H] | 4.876 |
| C-H | ClCOCCc1c[c]ccc1 + [H] | 4.883 |
| C-H | ClCOCCc1cc[c]cc1 + [H] | 4.898 |

ClCOCCl:

| bond | radicals formed | bond dissociation enthalpy (eV) |
| --- | --- | --- |
| C-Cl | [Cl] + [CH2]OCCl | 3.637 |
| C-O | [CH2]Cl + [O]CCl | 3.697 |
| C-H | Cl[CH]OCCl + [H] | 4.256 |

FC(F)(F)COCC(F)(F)F:

| bond | radicals formed | bond dissociation enthalpy (eV) |
| --- | --- | --- |
| C-F | [F] + F[C](F)COCC(F)(F)F | 5.518 |
| C-C | F[C](F)F + [CH2]OCC(F)(F)F | 4.120 |
| C-O | [CH2]C(F)(F)F + [O]CC(F)(F)F | 3.701 |
| C-H | FC(F)(F)[CH]OCC(F)(F)F + [H] | 4.250 |

FC(F)(F)COCC1CC1:

| bond | radicals formed | bond dissociation enthalpy (eV) |
| --- | --- | --- |
| C-F | [F] + F[C](F)COCC1CC1 | 5.507 |
| C-C | F[C](F)F + [CH2]OCC1CC1 | 4.100 |
| C-O | [CH2]C(F)(F)F + [O]CC1CC1 | 3.676 |
| C-O | [O]CC(F)(F)F + [CH2]C1CC1 | 3.644 |
| C-C | [CH2]OCC(F)(F)F + [CH]1CC1 | 4.205 |
| C-H | FC(F)(F)[CH]OCC1CC1 + [H] | 4.148 |
| C-H | FC(F)(F)CO[CH]C1CC1 + [H] | 4.090 |
| C-H | FC(F)(F)COC[C]1CC1 + [H] | 4.639 |
| C-H | FC(F)(F)COCC1[CH]C1 + [H] | 4.723 |